## Bond dissociation enthalpies of CN(C)c1conc1S(N)(=O)=O, computed (isolated molecules, 298.15 K, ±0.5 kcal/mol)

| bond | radicals formed | bond dissociation enthalpy (kcal/mol) |
| --- | --- | --- |
| C-N | [CH3] (methyl radical) + C[N]c1conc1S(N)(=O)=O | 71.3 |
| C-N | C[N]C + NS(=O)(=O)c1[c]con1 | 103.1 |
| C-S | CN(C)c1[c]noc1 + N[S](=O)=O | 84.3 |
| N-S | CN(C)c1conc1[S](=O)=O + [NH2] (amino radical) | 81.0 |
| C-H | [CH2]N(C)c1conc1S(N)(=O)=O + [H] (hydrogen atom) | 93.5 |
| C-H | CN(C)c1[c]onc1S(N)(=O)=O + [H] (hydrogen atom) | 112.5 |
| N-H | CN(C)c1conc1S([NH])(=O)=O + [H] (hydrogen atom) | 108.7 |